**Reaction thermochemistry (computed, isolated molecules, 298.15 K, from a machine-learned potential, ±2 kJ/mol)**

{"reaction": "O=C1CC(Cl)CN1 ⇌ O=C1C=CCN1 + hydrogen chloride (Cl)", "type": "loss of hydrogen chloride", "delta_h_kj_per_mol": 46}
{"reaction": "O=C1CC(Cl)CN1 + water (O) ⇌ O=C1CC(O)CN1 + hydrogen chloride (Cl)", "type": "exchange of chlorine for hydroxyl", "delta_h_kj_per_mol": 16}
{"reaction": "NNC1CCCCC1 + chlorine (ClCl) ⇌ NNC1CCCCC1Cl + hydrogen chloride (Cl)", "type": "chlorination of a saturated carbon", "delta_h_kj_per_mol": -138}
{"reaction": "NNC1CCCCC1 + chlorine (ClCl) ⇌ NNC1CCCC(Cl)C1 + hydrogen chloride (Cl)", "type": "chlorination of a saturated carbon", "delta_h_kj_per_mol": -132}